Deprotonation enthalpies, computed (isolated molecules, 298.15 K, machine-learned potential, ±0.6 kcal/mol)

CC(=O)NC1([Si](C)(C)CN(N)CN)OCOC2CCCC21

| ion formed | atom | deprotonation enthalpy (kcal/mol) |
| --- | --- | --- |
| CC(=O)[N-]C1([Si](C)(C)CN(N)CN)OCOC2CCCC21 | N | 350.2 |
| CC(=O)NC1([Si](C)(C)CN(N)C[NH-])OCOC2CCCC21 | N | 370.1 |
| CC(=O)NC1([Si](C)(C)CN([NH-])CN)OCOC2CCCC21 | N | 370.2 |

CC(=O)NC12CCCCCNC1CCC2

| ion formed | atom | deprotonation enthalpy (kcal/mol) |
| --- | --- | --- |
| CC(=O)[N-]C12CCCCCNC1CCC2 | N | 358.3 |
| CC(=O)NC12CCCCC[N-]C1CCC2 | N | 371.5 |
| [CH2-]C(=O)NC12CCCCCNC1CCC2 | C | 377.3 |

CC(=O)NC12CCCNC1CCN2

| ion formed | atom | deprotonation enthalpy (kcal/mol) |
| --- | --- | --- |
| CC(=O)[N-]C12CCCNC1CCN2 | N | 352.4 |
| [CH2-]C(=O)NC12CCCNC1CCN2 | C | 369.8 |
| CC(=O)NC12CCC[N-]C1CCN2 | N | 374.9 |
| CC(=O)NC12CCCNC1CC[N-]2 | N | 380.7 |

CC(=O)NC1C(C)Cc2nnoc2C1CN

| ion formed | atom | deprotonation enthalpy (kcal/mol) |
| --- | --- | --- |
| CC(=O)[N-]C1C(C)Cc2nnoc2C1CN | N | 343.1 |
| [CH2-]C(=O)NC1C(C)Cc2nnoc2C1CN | C | 364.8 |